Calculated conformers (gas phase, atoms numbered as in the SMILES, hydrogens last, from a machine-learned potential, ±0.004 eV):

N#Cc1cccc(CC(N)=O)c1:

| conformer | shape | energy above the lowest (eV) |
| --- | --- | --- |
| 1 | C6-C7-C8-C9 -83°; C7-C8-C9-N10 -10°; C8-C9-N10-H18 0° | 0.000 |
| 2 | C6-C7-C8-C9 58°; C7-C8-C9-N10 99°; C8-C9-N10-H18 -172° | 0.004 |
| 3 | C6-C7-C8-C9 60°; C7-C8-C9-N10 104°; C8-C9-N10-H18 -5° | 0.005 |
| 4 | C6-C7-C8-C9 120°; C7-C8-C9-N10 -105°; C8-C9-N10-H18 5° | 0.029 |

NNc1c([C@@H](O)[C@@H]2C[C@H]3C[C@H]3C2)nnc2cc(S)oc12:

| conformer | shape | energy above the lowest (eV) |
| --- | --- | --- |
| 1 | H21-N1-N2-C3 38°; N1-N2-C3-C4 -155°; C3-C4-C5-O6 163°; C4-C5-O6-H25 15°; C4-C5-C7-C8 -61°; hydrogen bond O6-H···N13 1.95 Å | 0.000 |
| 2 | H21-N1-N2-C3 37°; N1-N2-C3-C4 -154°; C3-C4-C5-O6 163°; C4-C5-O6-H25 16°; C4-C5-C7-C8 -62°; hydrogen bond O6-H···N13 1.95 Å | 0.021 |
| 3 | H21-N1-N2-C3 -39°; N1-N2-C3-C4 158°; C3-C4-C5-O6 161°; C4-C5-O6-H25 17°; C4-C5-C7-C8 -62°; hydrogen bond O6-H···N13 1.95 Å | 0.038 |
| 4 | H21-N1-N2-C3 -40°; N1-N2-C3-C4 159°; C3-C4-C5-O6 -35°; C4-C5-O6-H25 180°; C4-C5-C7-C8 69°; hydrogen bond N2-H···O6 1.94 Å | 0.093 |
| 5 | H21-N1-N2-C3 37°; N1-N2-C3-C4 -150°; C3-C4-C5-O6 145°; C4-C5-O6-H25 31°; C4-C5-C7-C8 58°; hydrogen bond O6-H···N13 2.05 Å | 0.116 |

NNc1c([C@@H](O)[C@H]2C[C@H]3C[C@H]3C2)nnc2cc(S)oc12:

| conformer | shape | energy above the lowest (eV) |
| --- | --- | --- |
| 1 | H21-N1-N2-C3 77°; N1-N2-C3-C4 161°; C3-C4-C5-O6 -47°; C4-C5-O6-H25 -179°; C4-C5-C7-C8 59°; hydrogen bond N2-H···O6 1.99 Å | 0.000 |
| 2 | H21-N1-N2-C3 40°; N1-N2-C3-C4 -169°; C3-C4-C5-O6 54°; C4-C5-O6-H25 70°; C4-C5-C7-C8 170°; hydrogen bond N2-H···O6 2.03 Å | 0.030 |
| 3 | H21-N1-N2-C3 39°; N1-N2-C3-C4 -169°; C3-C4-C5-O6 61°; C4-C5-O6-H25 66°; C4-C5-C7-C8 63°; hydrogen bond N2-H···O6 2.13 Å | 0.045 |
| 4 | H21-N1-N2-C3 78°; N1-N2-C3-C4 160°; C3-C4-C5-O6 -35°; C4-C5-O6-H25 -80°; C4-C5-C7-C8 168°; hydrogen bond N2-H···O6 1.99 Å | 0.053 |
| 5 | H21-N1-N2-C3 39°; N1-N2-C3-C4 -168°; C3-C4-C5-O6 61°; C4-C5-O6-H25 174°; C4-C5-C7-C8 66°; hydrogen bond N2-H···O6 2.07 Å | 0.074 |

CSC1CCN(CN)CC1:

| conformer | shape | energy above the lowest (eV) |
| --- | --- | --- |
| 1 | C1-S2-C3-C4 -67°; C5-N6-C7-N8 -68°; N6-C7-N8-H21 -70°; S2 on C3 equatorial; C7 on N6 equatorial | 0.000 |
| 2 | C1-S2-C3-C4 63°; C5-N6-C7-N8 -68°; N6-C7-N8-H21 -70°; S2 on C3 equatorial; C7 on N6 equatorial | 0.017 |
| 3 | C1-S2-C3-C4 164°; C5-N6-C7-N8 160°; N6-C7-N8-H21 -45°; S2 on C3 axial; C7 on N6 axial | 0.146 |
| 4 | C1-S2-C3-C4 165°; C5-N6-C7-N8 -71°; N6-C7-N8-H21 71° | 0.236 |

C[C@@H](C1CCCCC1)[C@@H]1C[C@@H](CN)[C@H](NCCN)CN1:

| conformer | shape | energy above the lowest (eV) |
| --- | --- | --- |
| 1 | C1-C2-C3-C4 -57°; C1-C2-C9-C10 -80°; C10-C11-C12-N13 -170°; C11-C12-N13-H42 53°; C11-C14-N15-C16 178°; C2 on C3 axial; C2 on C9 equatorial; C12 on C11 axial; N15 on C14 axial | 0.000 |
| 2 | C1-C2-C3-C4 51°; C1-C2-C9-C10 161°; C10-C11-C12-N13 71°; C11-C12-N13-H42 80°; C11-C14-N15-C16 165° | 0.067 |
| 3 | C1-C2-C3-C4 57°; C1-C2-C9-C10 -168°; C10-C11-C12-N13 -67°; C11-C12-N13-H42 -72°; C11-C14-N15-C16 154° | 0.086 |
| 4 | C1-C2-C3-C4 -95°; C1-C2-C9-C10 66°; C10-C11-C12-N13 -167°; C11-C12-N13-H42 -65°; C11-C14-N15-C16 78°; C2 on C3 axial; C2 on C9 equatorial; C12 on C11 axial; N15 on C14 axial | 0.093 |
| 5 | C1-C2-C3-C4 -175°; C1-C2-C9-C10 73°; C10-C11-C12-N13 -58°; C11-C12-N13-H42 -167°; C11-C14-N15-C16 176°; C2 on C3 axial; C2 on C9 equatorial; C12 on C11 axial; N15 on C14 axial | 0.121 |

C[C@@H](C1CCCCC1)[C@H]1C[C@@H](CN)[C@@H](NCCN)CN1:

| conformer | shape | energy above the lowest (eV) |
| --- | --- | --- |
| 1 | C1-C2-C3-C4 -135°; C1-C2-C9-C10 173°; C10-C11-C12-N13 -172°; C11-C12-N13-H42 -173°; C11-C14-N15-C16 -146°; C2 on C3 equatorial; C2 on C9 equatorial; C12 on C11 equatorial; N15 on C14 axial | 0.000 |
| 2 | C1-C2-C3-C4 -133°; C1-C2-C9-C10 173°; C10-C11-C12-N13 176°; C11-C12-N13-H42 52°; C11-C14-N15-C16 -165°; C2 on C3 equatorial; C2 on C9 equatorial; C12 on C11 equatorial; N15 on C14 axial | 0.010 |
| 3 | C1-C2-C3-C4 -56°; C1-C2-C9-C10 60°; C10-C11-C12-N13 -66°; C11-C12-N13-H42 -71°; C11-C14-N15-C16 -161° | 0.167 |
| 4 | C1-C2-C3-C4 -64°; C1-C2-C9-C10 56°; C10-C11-C12-N13 53°; C11-C12-N13-H42 169°; C11-C14-N15-C16 -146°; C2 on C3 axial; C2 on C9 equatorial; C12 on C11 equatorial; N15 on C14 axial; hydrogen bond N15-H···N13 2.09 Å | 0.236 |
| 5 | C1-C2-C3-C4 -82°; C1-C2-C9-C10 41°; C10-C11-C12-N13 -174°; C11-C12-N13-H42 -48°; C11-C14-N15-C16 -95°; C2 on C3 axial; C2 on C9 equatorial; C12 on C11 equatorial; N15 on C14 axial | 0.269 |